# Reaction enthalpies from bond strengths (calculated, gas phase, 298.15 K, bond dissociation enthalpies in kJ/mol, ±2 kJ/mol)

COCC(C)(C)S + Br (hydrogen bromide) → CBr (bromomethane) + CC(C)(S)CO
Broken: C-O in COCC(C)(C)S 349.1, Br-H in Br (hydrogen bromide) 364.7
Formed: C-Br in CBr (bromomethane) 293.5, O-H in CC(C)(S)CO 443.8
ΔH = 713.8 - 737.3 = -23.5 kJ/mol

CSC(C)(C)CBr + ClCl (chlorine) → Cl (hydrogen chloride) + CSC(C)(CCl)CBr
Broken: H-C in CSC(C)(C)CBr 421.7, Cl-Cl in ClCl (chlorine) 242.0
Formed: H-Cl in Cl (hydrogen chloride) 431.1, C-Cl in CSC(C)(CCl)CBr 345.0
ΔH = 663.7 - 776.1 = -112.4 kJ/mol